**Bond dissociation enthalpy by substituent, calculated (gas phase, 298.15 K, machine-learned potential, ±0.4 kcal/mol)**

| substituent | molecule | product | bond dissociation enthalpy (kcal/mol) |
| --- | --- | --- | --- |
| methylthio | C#CC(=S)CSC | C#CC(=S)[CH]SC + [H] | 74.6 |
| ethynyl | C#CCC(=S)C#C | C#C[CH]C(=S)C#C + [H] | 75.3 |
| 4-chlorophenyl | C#CC(=S)Cc1ccc(Cl)cc1 | C#CC(=S)[CH]c1ccc(Cl)cc1 + [H] | 76.3 |
| trifluoromethoxy | C#CC(=S)COC(F)(F)F | C#CC(=S)[CH]OC(F)(F)F + [H] | 77.5 |
| aminomethyl | C#CC(=S)CCN | C#CC(=S)[CH]CN + [H] | 81.3 |
| chloromethyl | C#CC(=S)CCCl | C#CC(=S)[CH]CCl + [H] | 81.5 |
| methoxycarbonyl | C#CC(=S)CC(=O)OC | C#CC(=S)[CH]C(=O)OC + [H] | 83.4 |
| H | C#CC(C)=S | C#CC([CH2])=S + [H] | 84.4 |